# Isomers, computed (isolated molecules, 298.15 K)

## C4H10N2S (±0.17 kcal/mol)

isomer	relative enthalpy (kcal/mol)
CN[C@H]1CN[C@@H]1S	0.0
CN[C@H]1CN[C@H]1S	0.8

## C9H17NOS (±0.2 kcal/mol)

isomer	relative enthalpy (kcal/mol)
CNC[C@]1(CO)C[C@H](S)[C@@H]2C[C@@H]21	0.0
CNC[C@]1(CO)C[C@@H](S)[C@H]2C[C@H]21	1.3
CNC[C@]1(CO)C[C@H](S)[C@H]2C[C@H]21	2.5

## C8H9N (±0.4 kcal/mol)

isomer	relative enthalpy (kcal/mol)
C=CCc1ccncc1	0.0
C=C(C)/C=C/C=C\C#N	16.1
C=C/C=C/C=C/CC#N	20.8
C=CC/C=C/C=C\C#N	24.0
N#C/C=C\C=C\C1CC1	29.5
C=C(C)C=C=CCC#N	34.8
N#CC=C=CC1CCC1	45.3
N#CCC=C=CC1CC1	47.3
N#CC=C=CCC1CC1	47.8
C#C/C=C/C=C/C=C/N	49.9
C#CC/C=C/C=N/C=C	58.5
C#C/N=C/C=C/C1CC1	69.2

## C5H9BO4S (±0.2 kcal/mol)

isomer	relative enthalpy (kcal/mol)
CS[C@H]1COC(=O)[C@@H]1B(O)O	0.0
CS[C@H]1COC(=O)[C@H]1B(O)O	0.1